# Calculated conformers of CCO[C@]1(Cl)CC[C@H](OC)SC1 (isolated molecules, atoms numbered as in the SMILES, hydrogens last, machine-learned potential, ±0.1 kcal/mol)

{"conformer": "1", "shape": "C1-C2-O3-C4 -169°; C2-O3-C4-Cl5 70°; C7-C8-O9-C10 168°; O3 on C4 axial; Cl5 on C4 equatorial; O9 on C8 equatorial", "delta_e_kcal_per_mol": 0.00}
{"conformer": "2", "shape": "C1-C2-O3-C4 171°; C2-O3-C4-Cl5 -71°; C7-C8-O9-C10 -54°; O3 on C4 axial; Cl5 on C4 equatorial; O9 on C8 equatorial", "delta_e_kcal_per_mol": 0.69}
{"conformer": "3", "shape": "C1-C2-O3-C4 169°; C2-O3-C4-Cl5 -72°; C7-C8-O9-C10 87°; O3 on C4 axial; Cl5 on C4 equatorial; O9 on C8 equatorial", "delta_e_kcal_per_mol": 1.28}
{"conformer": "4", "shape": "C1-C2-O3-C4 72°; C2-O3-C4-Cl5 -83°; C7-C8-O9-C10 166°; O3 on C4 axial; Cl5 on C4 equatorial; O9 on C8 equatorial", "delta_e_kcal_per_mol": 1.75}